**Conformers (calculated, isolated molecules, atoms numbered as in the SMILES, hydrogens last, machine-learned potential, ±0.1 kcal/mol)**

O=CC[C@H](Cl)c1ccc(C(F)(F)F)cc1:

conformer: shape | ΔE (kcal/mol)
1: O1-C2-C3-C4 10°; C2-C3-C4-Cl5 -166°; C3-C4-C6-C7 -110°; C8-C9-C10-F11 -150° | 0.00
2: O1-C2-C3-C4 -17°; C2-C3-C4-Cl5 -71°; C3-C4-C6-C7 -109°; C8-C9-C10-F11 -100° | 0.73
3: O1-C2-C3-C4 145°; C2-C3-C4-Cl5 -61°; C3-C4-C6-C7 -114°; C8-C9-C10-F11 -96° | 1.41
4: O1-C2-C3-C4 -98°; C2-C3-C4-Cl5 -61°; C3-C4-C6-C7 -107°; C8-C9-C10-F11 -101° | 1.54
5: O1-C2-C3-C4 100°; C2-C3-C4-Cl5 -179°; C3-C4-C6-C7 -114°; C8-C9-C10-F11 -151° | 1.77

O=[N+]([O-])C[C@H](Cl)CF:

1: O1-N2-C4-C5 136°; N2-C4-C5-Cl6 -65°; C4-C5-C7-F8 -60° | 0.00
2: O1-N2-C4-C5 -160°; N2-C4-C5-Cl6 -173°; C4-C5-C7-F8 51° | 0.52
3: O1-N2-C4-C5 134°; N2-C4-C5-Cl6 -66°; C4-C5-C7-F8 53° | 0.96
4: O1-N2-C4-C5 133°; N2-C4-C5-Cl6 -63°; C4-C5-C7-F8 -174° | 2.10
5: O1-N2-C4-C5 -121°; N2-C4-C5-Cl6 60°; C4-C5-C7-F8 -163° | 2.18

O=[N+]([O-])C[C@H](Cl)CO:

1: O1-N2-C4-C5 -161°; N2-C4-C5-Cl6 -171°; C4-C5-C7-O8 55°; C5-C7-O8-H14 67° | 0.00
2: O1-N2-C4-C5 -49°; N2-C4-C5-Cl6 -64°; C4-C5-C7-O8 55°; C5-C7-O8-H14 66° | 0.13
3: O1-N2-C4-C5 -50°; N2-C4-C5-Cl6 -64°; C4-C5-C7-O8 -177°; C5-C7-O8-H14 -60° | 1.00
4: O1-N2-C4-C5 136°; N2-C4-C5-Cl6 -64°; C4-C5-C7-O8 -60°; C5-C7-O8-H14 -174° | 1.14
5: O1-N2-C4-C5 -93°; N2-C4-C5-Cl6 -176°; C4-C5-C7-O8 -76°; C5-C7-O8-H14 83°; hydrogen bond O8-H···O1 2.11 Å | 1.45

O=[N+]([O-])C[C@H](Cl)[N+](=O)[O-]:

1: O1-N2-C4-C5 -173°; N2-C4-C5-Cl6 -177°; C4-C5-N7-O8 -159° | 0.00
2: O1-N2-C4-C5 -41°; N2-C4-C5-Cl6 -69°; C4-C5-N7-O8 -152° | 1.44
3: O1-N2-C4-C5 37°; N2-C4-C5-Cl6 56°; C4-C5-N7-O8 134° | 1.80

O=[N+]([O-])C[C@H]([SiH3])Cl:

1: O1-N2-C4-C5 -140°; N2-C4-C5-Si6 -176° | 0.00
2: O1-N2-C4-C5 137°; N2-C4-C5-Si6 55° | 0.09
3: O1-N2-C4-C5 -65°; N2-C4-C5-Si6 -63° | 1.13

O=[N+]([O-])c1ccc(C[C@H](Cl)B(O)O)cc1:

1: O1-N2-C4-C5 0°; C6-C7-C8-C9 -93°; C7-C8-C9-Cl10 66°; C8-C9-B11-O12 -57°; C9-B11-O12-H21 -178° | 0.00
2: O1-N2-C4-C5 -1°; C6-C7-C8-C9 81°; C7-C8-C9-Cl10 -169°; C8-C9-B11-O12 -163°; C9-B11-O12-H21 -3° | 2.62
3: O1-N2-C4-C5 176°; C6-C7-C8-C9 90°; C7-C8-C9-Cl10 69°; C8-C9-B11-O12 121°; C9-B11-O12-H21 -179° | 6.30